Isomers of C10H16O3 (calculated, gas phase, 298.15 K, machine-learned potential, ±0.01 eV):

isomer: ΔH relative to the lowest isomer listed (eV)
CC(=O)COC(=O)/C=C/C(C)(C)C: 0.000
CC(=O)COC(=O)/C=C\C(C)(C)C: 0.227